# Reaction enthalpies from bond strengths (calculated, isolated molecules, 298.15 K, bond dissociation enthalpies in kcal/mol, machine-learned potential, ±0.5 kcal/mol)

COC(=O)CC(N)Cc1ccccc1 + ClCl (chlorine) -> NC(Cl)Cc1ccccc1 + COC(=O)CCl
Broken: C-C in COC(=O)CC(N)Cc1ccccc1 81.1, Cl-Cl in ClCl (chlorine) 57.8
Formed: C-Cl in NC(Cl)Cc1ccccc1 82.9, C-Cl in COC(=O)CCl 76.2
ΔH = 138.9 - 159.1 = -20.2 kcal/mol

COCC(N)CC(C)C + Cl (hydrogen chloride) -> CC(C)CC(N)CCl + CO (methanol)
Broken: C-O in COCC(N)CC(C)C 87.3, Cl-H in Cl (hydrogen chloride) 103.0
Formed: C-Cl in CC(C)CC(N)CCl 86.4, O-H in CO (methanol) 104.7
ΔH = 190.3 - 191.1 = -0.8 kcal/mol

COCC(N)CC(N)=O + Cl (hydrogen chloride) -> CCl (chloromethane) + NC(=O)CC(N)CO
Broken: C-O in COCC(N)CC(N)=O 84.3, Cl-H in Cl (hydrogen chloride) 103.0
Formed: C-Cl in CCl (chloromethane) 83.6, O-H in NC(=O)CC(N)CO 105.8
ΔH = 187.3 - 189.4 = -2.1 kcal/mol

COCC(N)C[N+](=O)[O-] + [H][H] (hydrogen) -> COCCC[N+](=O)[O-] + N (ammonia)
Broken: C-N in COCC(N)C[N+](=O)[O-] 87.4, H-H in [H][H] (hydrogen) 104.1
Formed: C-H in COCCC[N+](=O)[O-] 100.4, N-H in N (ammonia) 107.2
ΔH = 191.5 - 207.6 = -16.1 kcal/mol

CS(=O)(=O)CC(N)CC(N)=O + O (water) -> CS(=O)(=O)CC(N)O + CC(N)=O (acetamide)
Broken: C-C in CS(=O)(=O)CC(N)CC(N)=O 79.2, O-H in O (water) 118.6
Formed: C-O in CS(=O)(=O)CC(N)O 91.1, C-H in CC(N)=O (acetamide) 98.5
ΔH = 197.8 - 189.6 = 8.2 kcal/mol